Vibrations of C=C[C@@H](CF)C[C@@H](C=C)c1ccco1, C12H15FO, calculated (isolated molecules, harmonic)

Frequencies (harmonic, cm-1): 26, 39, 67, 69, 76, 80, 127, 174, 195, 220, 281, 310, 327, 349, 417, 448, 470, 540, 609, 623, 681, 682, 744, 808, 820, 852, 874, 880, 899, 942, 944, 947, 967, 982, 1022, 1024, 1029, 1046, 1064, 1092, 1114, 1131, 1142, 1166, 1197, 1228, 1247, 1256, 1265, 1301, 1313, 1320, 1325, 1342, 1360, 1393, 1418, 1422, 1464, 1465, 1497, 1518, 1551, 1635, 1692, 1695, 3028, 3039, 3044, 3055, 3092, 3109, 3129, 3138, 3144, 3147, 3236, 3236, 3259, 3270, 3292
Zero-point energy: 152.1 kcal/mol
Entropy at 298.15 K (vibrations below 60 cm^-1 counted as 60): 508.0 J/(mol K)
Rotational constants (GHz): 0.976, 0.388, 0.351